Calculated reaction enthalpies from bond strengths (gas phase, 298.15 K, bond dissociation enthalpies in kJ/mol, ±1.9 kJ/mol):

C=CC=CCC + hydrogen chloride, Cl -> C=CC=CCl + ethane, CC: ΔH 30 kJ/mol
  broken: C-C in C=CC=CCC 423, Cl-H in hydrogen chloride, Cl 431
  formed: C-Cl in C=CC=CCl 401, C-H in ethane, CC 423

C=CC=CCC#N + hydrogen chloride, Cl -> N#CCCl + 1,3-butadiene, C=CC=C: ΔH 63 kJ/mol
  broken: C-C in C=CC=CCC#N 397, Cl-H in hydrogen chloride, Cl 431
  formed: C-Cl in N#CCCl 297, C-H in 1,3-butadiene, C=CC=C 468